Reaction enthalpies from bond strengths, calculated (gas phase, 298.15 K, bond dissociation enthalpies in kJ/mol, ±3 kJ/mol)

CN(C)c1cccc2cc(CO)[nH]c12 + S (hydrogen sulfide) -> OCS + CN(C)c1cccc2cc[nH]c12; broken C-C in CN(C)c1cccc2cc(CO)[nH]c12 449.7, S-H in S (hydrogen sulfide) 380.5; formed C-S in OCS 304.6, C-H in CN(C)c1cccc2cc[nH]c12 497.7; ΔH 830.2 - 802.3 = 27.9 kJ/mol

COc1c[nH]c2cc(C)ccc12 + Cl (hydrogen chloride) -> COc1c[nH]c2cc(Cl)ccc12 + C (methane); broken C-C in COc1c[nH]c2cc(C)ccc12 431.5, Cl-H in Cl (hydrogen chloride) 431.1; formed C-Cl in COc1c[nH]c2cc(Cl)ccc12 406.9, C-H in C (methane) 438.0; ΔH 862.6 - 844.9 = 17.7 kJ/mol

CC(C)C(CO)CCc1ccccc1 + N (ammonia) -> CC(C)C(N)CO + CCc1ccccc1 (ethylbenzene); broken C-C in CC(C)C(CO)CCc1ccccc1 364.5, N-H in N (ammonia) 448.6; formed C-N in CC(C)C(N)CO 369.2, C-H in CCc1ccccc1 (ethylbenzene) 425.8; ΔH 813.1 - 795.0 = 18.1 kJ/mol